Computed isomers (isolated molecules, 298.15 K, from a machine-learned potential, ±0.2 kcal/mol):

C12H22N2O:

| isomer | enthalpy above the lowest of these (kcal/mol) |
| --- | --- |
| CC(=O)N[C@H]1CC[C@H](CN)[C@@H](C2CC2)C1 | 0.0 |
| CC(=O)N[C@H]1CC[C@@H](CN)[C@H](C2CC2)C1 | 1.3 |
| CC(=O)N[C@H]1CC[C@H](CN)[C@H](C2CC2)C1 | 1.3 |
| CC(=O)N[C@H]1CC[C@@H](CN)[C@@H](C2CC2)C1 | 1.9 |

C8H11F:

| isomer | enthalpy above the lowest of these (kcal/mol) |
| --- | --- |
| C=C[C@H]1C[C@H]1/C=C/CF | 0.0 |
| C=C[C@H]1C[C@@H]1/C=C/CF | 0.8 |
| C=C[C@H]1C[C@@H]1/C=C\CF | 1.6 |
| C=C[C@H]1C[C@H]1/C=C\CF | 1.9 |